Isomers (computed, isolated molecules, 298.15 K, ±1.3 kJ/mol):

C12H13NO3:

isomer	relative enthalpy (kJ/mol)
COC[C@H]1C(=O)NC(=O)[C@@H]1c1ccccc1	0.0
COC[C@H]1C(=O)NC(=O)[C@H]1c1ccccc1	3.3

C17H22ClF3N2S:

isomer	relative enthalpy (kJ/mol)
CC[C@H]1N[C@H]2CCCC[C@@]12SCNc1ccc(Cl)c(C(F)(F)F)c1	0.0
CC[C@H]1N[C@@H]2CCCC[C@]12SCNc1ccc(Cl)c(C(F)(F)F)c1	6.5
CC[C@H]1N[C@@H]2CCCC[C@@]12SCNc1ccc(Cl)c(C(F)(F)F)c1	28.0
CC[C@H]1N[C@H]2CCCC[C@]12SCNc1ccc(Cl)c(C(F)(F)F)c1	38.3